Calculated tautomeric equilibria (gas phase, 298.15 K, machine-learned potential, ±0.5 kcal/mol)

tautomer A: tautomer B, ΔH (A to B) (kcal/mol), ΔG (A to B) (kcal/mol), B at equilibrium (%)
CP(C)(=O)C1CC(=CO)CO1: CP(C)(=O)C1CC(C=O)CO1, -8.8, -8.8, >99